# Bond strengths of NCc1ccc(CN)nc1 (calculated, isolated molecules, 298.15 K, from a machine-learned potential, ±2 kJ/mol)

bond: radicals formed; bond dissociation enthalpy (kJ/mol)
C-N: [NH2] + [CH2]c1ccc(CN)nc1; 307
C-C: [CH2]N + NCc1cc[c]cn1; 401
C-C: NCc1cc[c]nc1 + [CH2]N; 384
C-N: [CH2]c1ccc(CN)cn1 + [NH2]; 311
N-H: [NH]Cc1ccc(CN)nc1 + [H]; 418
C-H: N[CH]c1ccc(CN)nc1 + [H]; 333
C-H: NCc1[c]cc(CN)nc1 + [H]; 466
C-H: NCc1c[c]c(CN)nc1 + [H]; 470
C-H: N[CH]c1ccc(CN)cn1 + [H]; 336
N-H: [NH]Cc1ccc(CN)cn1 + [H]; 416
C-H: NCc1[c]nc(CN)cc1 + [H]; 445